# Computed bond strengths (gas phase, 298.15 K, from a machine-learned potential, ±0.5 kcal/mol)

## CS(=O)(=O)CC(=O)C=CCF

bond: radicals formed; bond dissociation enthalpy (kcal/mol)
C-H: CS(=O)(=O)CC(=O)[C]=CCF + hydrogen atom, [H]; 110.3
C-H: CS(=O)(=O)CC(=O)C=[C]CF + hydrogen atom, [H]; 109.9
C-H: [CH2]S(=O)(=O)CC(=O)C=CCF + hydrogen atom, [H]; 104.6
C-C: [CH]=CC(=O)CS(C)(=O)=O + [CH2]F; 102.7
C-C: CS(=O)(=O)C[C]=O + [CH]=CCF; 99.9
C-H: CS(=O)(=O)[CH]C(=O)C=CCF + hydrogen atom, [H]; 98.3
C-F: [CH2]C=CC(=O)CS(C)(=O)=O + fluorine atom, [F]; 93.6
C-C: [CH2]S(C)(=O)=O + O=[C]C=CCF; 85.5
C-H: CS(=O)(=O)CC(=O)C=C[CH]F + hydrogen atom, [H]; 80.6
C-S: methyl radical, [CH3] + O=C(C=CCF)C[S](=O)=O; 74.3
C-S: C[S](=O)=O + [CH2]C(=O)C=CCF; 64.3

## CS(=O)(=O)CC(=O)C=CCN

C-H: CS(=O)(=O)CC(=O)[C]=CCN + hydrogen atom, [H]; 109.0
C-H: CS(=O)(=O)CC(=O)C=[C]CN + hydrogen atom, [H]; 107.4
C-H: [CH2]S(=O)(=O)CC(=O)C=CCN + hydrogen atom, [H]; 104.6
N-H: CS(=O)(=O)CC(=O)C=CC[NH] + hydrogen atom, [H]; 101.0
C-C: CS(=O)(=O)C[C]=O + [CH]=CCN; 100.5
C-H: CS(=O)(=O)[CH]C(=O)C=CCN + hydrogen atom, [H]; 98.4
C-C: [CH]=CC(=O)CS(C)(=O)=O + [CH2]N; 95.1
C-C: [CH2]S(C)(=O)=O + NCC=C[C]=O; 85.4
C-S: methyl radical, [CH3] + NCC=CC(=O)C[S](=O)=O; 73.9
C-H: CS(=O)(=O)CC(=O)C=C[CH]N + hydrogen atom, [H]; 71.1
C-N: [CH2]C=CC(=O)CS(C)(=O)=O + amino radical, [NH2]; 68.2
C-S: C[S](=O)=O + [CH2]C(=O)C=CCN; 65.2

## CS(=O)(=O)CC(=O)C=CCO

C-H: CS(=O)(=O)CC(=O)C=[C]CO + hydrogen atom, [H]; 110.1
C-H: CS(=O)(=O)CC(=O)[C]=CCO + hydrogen atom, [H]; 108.0
O-H: CS(=O)(=O)CC(=O)C=CC[O] + hydrogen atom, [H]; 105.9
C-H: [CH2]S(=O)(=O)CC(=O)C=CCO + hydrogen atom, [H]; 104.6
C-H: CS(=O)(=O)[CH]C(=O)C=CCO + hydrogen atom, [H]; 100.2
C-C: CS(=O)(=O)C[C]=O + [CH]=CCO; 100.0
C-C: [CH]=CC(=O)CS(C)(=O)=O + [CH2]O; 98.6
C-C: [CH2]S(C)(=O)=O + O=[C]C=CCO; 85.6
C-O: [CH2]C=CC(=O)CS(C)(=O)=O + hydroxyl radical, [OH]; 76.0
C-S: methyl radical, [CH3] + O=C(C=CCO)C[S](=O)=O; 74.1
C-H: CS(=O)(=O)CC(=O)C=C[CH]O + hydrogen atom, [H]; 67.4
C-S: C[S](=O)=O + [CH2]C(=O)C=CCO; 65.3